# Electron affinities of radicals, calculated (gas phase, 298.15 K, from a machine-learned potential, ±0.5 kcal/mol)

radical	anion	electron affinity (kcal/mol)
C=Cc1c(CC)cccc1C[O]	C=Cc1c(CC)cccc1C[O-]	48.8